## Electron affinities of radicals (computed, gas phase, 298.15 K, from a machine-learned potential, ±0.5 kcal/mol)

| radical | anion | electron affinity (kcal/mol) |
| --- | --- | --- |
| O=C([CH]Br)N=CB(O)O | O=C([CH-]Br)N=CB(O)O | 61.8 |
| [O]B(O)C=NC(=O)CBr | O=C(CBr)N=CB([O-])O | 94.3 |
| O=C([CH]Br)N=CC(F)(F)F | O=C([CH-]Br)N=CC(F)(F)F | 64.0 |
| O=C([CH]C(F)(F)F)N=Cc1ccccc1 | O=C([CH-]C(F)(F)F)N=Cc1ccccc1 | 69.6 |
| O=C([CH]C(F)F)N=CCO | O=C([CH-]C(F)F)N=CCO | 70.2 |